# Enthalpies of homolysis, calculated (gas phase, 298.15 K, machine-learned potential, ±0.5 kcal/mol)

## C1CCCC2CC2CC1

| bond | radicals formed | enthalpy of homolysis (kcal/mol) |
| --- | --- | --- |
| C-H | [CH]1C2CCCCCCC12 + [H] (hydrogen atom) | 108.9 |
| C-H | C1CCCC2C[C]2CC1 + [H] (hydrogen atom) | 105.4 |
| C-H | [CH]1CCCCC2CC2C1 + [H] (hydrogen atom) | 98.2 |
| C-H | [CH]1CCCC2CC2CC1 + [H] (hydrogen atom) | 96.2 |
| C-H | [CH]1CCCCCC2CC12 + [H] (hydrogen atom) | 95.9 |

## C1CCCC2CCNCCC2CC1

| bond | radicals formed | enthalpy of homolysis (kcal/mol) |
| --- | --- | --- |
| C-H | [CH]1CNCCC2CCCCCCC12 + [H] (hydrogen atom) | 98.0 |
| C-H | [CH]1CCCC2CCNCCC2CC1 + [H] (hydrogen atom) | 95.5 |
| C-H | [CH]1CCCCC2CCNCCC2C1 + [H] (hydrogen atom) | 94.3 |
| C-H | [CH]1CCCCCC2CCNCCC12 + [H] (hydrogen atom) | 94.1 |
| N-H | C1CCCC2CC[N]CCC2CC1 + [H] (hydrogen atom) | 93.5 |
| C-H | [CH]1CC2CCCCCCC2CCN1 + [H] (hydrogen atom) | 89.3 |
| C-H | C1CCCC2CCNCC[C]2CC1 + [H] (hydrogen atom) | 88.9 |

## C1CCCC2NC2CC1

| bond | radicals formed | enthalpy of homolysis (kcal/mol) |
| --- | --- | --- |
| C-H | C1CCCC2N[C]2CC1 + [H] (hydrogen atom) | 103.3 |
| C-H | [CH]1CCCCCC2NC12 + [H] (hydrogen atom) | 98.4 |
| C-H | [CH]1CCCCC2NC2C1 + [H] (hydrogen atom) | 98.2 |
| C-H | [CH]1CCCC2NC2CC1 + [H] (hydrogen atom) | 96.9 |
| N-H | C1CCCC2[N]C2CC1 + [H] (hydrogen atom) | 94.8 |